A relaxed molecule: computed positions (Å); atoms in the order of the SMILES, hydrogens last

O=C1[C@H](C2CC2)CC[C@@H]1C1CC1

Bonds of each atom but hydrogen, with their lengths:
O1: C2 1.21
C2: O1 1.21, C3 1.52, C9 1.53
C3: C2 1.52, C4 1.51, C7 1.53, H13 1.10
C4: C3 1.51, C5 1.50, C6 1.51, H14 1.09
C5: C4 1.50, C6 1.51, H15 1.08, H16 1.08
C6: C4 1.51, C5 1.51, H17 1.08, H18 1.08
C7: C3 1.53, C8 1.54, H19 1.09, H20 1.09
C8: C7 1.54, C9 1.53, H21 1.10, H22 1.08
C9: C2 1.53, C8 1.53, C10 1.50, H23 1.10
C10: C9 1.50, C11 1.50, C12 1.51, H24 1.08
C11: C10 1.50, C12 1.50, H25 1.08, H26 1.07
C12: C10 1.51, C11 1.50, H27 1.08, H28 1.07

Double bond: O1=C2

C3 [C@H]: H13, C4, C7 anticlockwise seen from C2

atom x y z
O1 -1.14 -0.06 -1.77
C2 -0.38 0.43 -0.96
C3 1.06 0.84 -1.23
C4 1.95 -0.37 -1.42
C5 1.57 -1.51 -2.32
C6 1.63 -1.72 -0.83
C7 1.44 1.64 0.02
C8 0.63 0.98 1.15
C9 -0.73 0.71 0.50
C10 -1.58 -0.35 1.14
C11 -3.07 -0.28 1.02
C12 -2.42 0.01 2.34
H13 1.09 1.45 -2.14
H14 3.01 -0.11 -1.42
H15 0.59 -1.47 -2.77
H16 2.35 -1.95 -2.93
H17 2.45 -2.30 -0.43
H18 0.69 -1.84 -0.32
H19 1.12 2.68 -0.09
H20 2.51 1.63 0.21
H21 1.10 0.03 1.43
H22 0.56 1.59 2.04
H23 -1.30 1.65 0.48
H24 -1.14 -1.34 1.15
H25 -3.61 -1.21 0.91
H26 -3.48 0.54 0.46
H27 -2.39 1.04 2.67
H28 -2.52 -0.71 3.13